**Bond lengths and angles of OCC1CCN(Cl)CC1 (calculated, gas phase, atoms numbered as in the SMILES, hydrogens last)**

bond: length (Å)
O1-C2: 1.421
C2-C3: 1.513
C3-C4: 1.526
C4-C5: 1.523
C5-N6: 1.469
N6-Cl7: 1.756
N6-C8: 1.471
C8-C9: 1.521
C9-C3: 1.526

angle: value (degrees)
O1-C2-C3: 108.3
C2-C3-C4: 110.8
C2-C3-C9: 111.8
C4-C3-C9: 109.6
C3-C4-C5: 110.8
C4-C5-N6: 114.9
C5-N6-Cl7: 108.6
C5-N6-C8: 110.8
Cl7-N6-C8: 108.7
N6-C8-C9: 114.9
C8-C9-C3: 110.9